**Computed proton affinities (isolated molecules, 298.15 K, ±2 kJ/mol)**

**C=CCOC=CC1CO1**

ion formed         atom  proton affinity (kJ/mol)
C=CCOC=CC1C[OH+]1  O     862.8
C=CC[OH+]C=CC1CO1  O     861.1

**CCc1ccc2nc(C)[nH]c2c1**

ion formed                 atom  proton affinity (kJ/mol)
CCc1ccc2[nH+]c(C)[nH]c2c1  N     979.7